## Heats of reaction (calculated, isolated molecules, 298.15 K, ±3 kJ/mol)

reaction: type, heat of reaction (kJ/mol)
CC(=O)NCNC(=O)CF + C = CC(=O)NCNC(C)=O + CF: exchange of groups with methane, 15.2
O=P(O)(O)Cc1ccc(C(F)(F)F)cc1 + C = CP(=O)(O)O + Cc1ccc(C(F)(F)F)cc1: exchange of groups with methane, 4.4
CC(C)C1CCCCC1CN + ClCl = CC(C)C1CCC(Cl)CC1CN + Cl: chlorination of a saturated carbon, -137.3